**Electron affinities of radicals, computed (gas phase, 298.15 K, ±0.02 eV)**

{"radical": "C=CN1CCOC([S])C1", "anion": "C=CN1CCOC([S-])C1", "electron_affinity_ev": 2.445}
{"radical": "CSc1ccc([S])cn1", "anion": "CSc1ccc([S-])cn1", "electron_affinity_ev": 2.543}
{"radical": "[NH]CC1=NCCO1", "anion": "[NH-]CC1=NCCO1", "electron_affinity_ev": 0.948}
{"radical": "NCCC([O])(O)C=O", "anion": "NCCC([O-])(O)C=O", "electron_affinity_ev": 2.703}
{"radical": "[O]N=CC1CCOCC1", "anion": "[O-]N=CC1CCOCC1", "electron_affinity_ev": 1.590}
{"radical": "CC1CCC(F)C[N]1", "anion": "CC1CCC(F)C[N-]1", "electron_affinity_ev": 1.181}